**Geometry and vibrations (computed, gas phase, Å, at the energy minimum)**

**CCC[C@H](Cl)C(F)(F)F, C5H8ClF3**

Frequencies (harmonic, cm-1): 61, 81, 95, 134, 197, 247, 271, 303, 323, 370, 481, 551, 583, 690, 728, 777, 872, 906, 927, 1048, 1082, 1124, 1143, 1165, 1220, 1252, 1296, 1311, 1325, 1349, 1385, 1421, 1423, 1487, 1503, 1510, 1518, 3034, 3038, 3047, 3082, 3096, 3108, 3116, 3123
Zero-point energy: 3.521 eV
Entropy at 298.15 K (vibrations below 60 cm^-1 counted as 60): 413.0 J/(mol K)
Rotational constants (GHz): 1.912, 0.873, 0.688

17
CCC[C@H](Cl)C(F)(F)F C5H8ClF3
C 1.2078 -0.0714 -0.6126
H -0.8704 -1.7894 0.0900
H 0.2494 0.0874 1.2907
H -0.3372 1.2112 0.0704
F 3.3462 0.7798 -1.1621
C 2.2757 0.9875 -0.3990
C -2.4148 -0.4295 0.7261
H -1.4053 -0.6826 -1.1583
H -2.2083 -0.5126 1.7931
C -1.1756 -0.7591 -0.0927
H 0.9621 -0.0573 -1.6729
H -3.2346 -1.1052 0.4903
Cl 1.9190 -1.6671 -0.2743
H -2.7520 0.5886 0.5309
F 2.6806 1.0514 0.8682
F 1.7812 2.1899 -0.7260
C -0.0238 0.1785 0.2383

**CCCC[C@H](C)C=O, C7H14O**

Frequencies (harmonic, cm-1): 66, 69, 104, 124, 149, 228, 241, 263, 293, 335, 398, 475, 644, 739, 804, 838, 912, 918, 935, 945, 1030, 1052, 1076, 1094, 1149, 1157, 1198, 1252, 1277, 1312, 1322, 1341, 1368, 1392, 1408, 1412, 1417, 1430, 1483, 1494, 1504, 1506, 1508, 1511, 1517, 1779, 2905, 3008, 3012, 3024, 3028, 3034, 3037, 3058, 3069, 3087, 3108, 3112, 3115, 3125
Zero-point energy: 5.405 eV
Entropy at 298.15 K (vibrations below 60 cm^-1 counted as 60): 413.4 J/(mol K)
Rotational constants (GHz): 3.617, 0.945, 0.808

22
CCCC[C@H](C)C=O C7H14O
C -0.1709 0.4464 0.5136
H -0.2738 0.5987 3.2734
C -0.5192 -0.6428 1.5162
H -0.9803 1.1813 0.5050
H 0.7266 0.9649 0.8591
C 0.6483 -1.5472 1.8230
C 0.0517 -0.0733 -0.8997
C -1.0189 -0.0731 2.8470
H -1.3068 -1.2869 1.1074
C 0.5914 0.5110 -3.3003
H -0.3121 0.0177 -3.6603
O 1.7878 -1.3537 1.4752
H 1.3018 1.5414 -1.5498
H 0.4011 -2.4265 2.4487
H -0.8517 -0.5900 -1.2404
H 0.8330 1.3141 -3.9951
H -0.4010 1.7842 -1.8762
C 0.3943 1.0342 -1.8853
H 0.8558 -0.8115 -0.8943
H -1.9376 0.4898 2.6942
H -1.2213 -0.8613 3.5725
H 1.4018 -0.2174 -3.3338